**Calculated electron affinities of radicals (gas phase, 298.15 K, machine-learned potential, ±0.5 kcal/mol)**

{"radical": "CC(C)C1COC(C[O])C1", "anion": "CC(C)C1COC(C[O-])C1", "electron_affinity_kcal_per_mol": 46.3}
{"radical": "CC(C)C1COC(O[O])C1", "anion": "CC(C)C1COC(O[O-])C1", "electron_affinity_kcal_per_mol": 35.2}